## Calculated electron affinities of radicals (gas phase, 298.15 K, from a machine-learned potential, ±0.5 kcal/mol)

radical: anion, electron affinity (kcal/mol)
[O]Cc1nccc(-c2ccccc2)n1: [O-]Cc1nccc(-c2ccccc2)n1, 48.8
[O]Cc1nccc(CO)n1: [O-]Cc1nccc(CO)n1, 52.1
[O]Cc1ccnc(C2CC2)n1: [O-]Cc1ccnc(C2CC2)n1, 55.9
[O]Cc1ccnc(CO)n1: [O-]Cc1ccnc(CO)n1, 60.9